A distorted molecule, calculated positions (Å) and forces (eV/Å, ±0.009). Atoms in the order of the SMILES, hydrogens last

C=C/C=C(\Cl)C(=O)OC

Energy above the relaxed shape: 1.795 eV

C1: at (-1.288, -2.868, -1.914); force (2.112, 0.607, -5.601)
C2: at (-0.536, -1.757, -1.909); force (-1.493, 0.224, 4.194)
C3: at (-0.381, -0.938, -0.643); force (-4.389, -8.301, -0.591)
C4: at (0.176, 0.160, -0.510); force (3.176, 5.993, 3.454)
Cl5: at (0.972, 0.972, -1.723); force (0.883, 0.930, -1.709)
C6: at (0.301, 0.846, 0.909); force (-6.156, -7.332, -0.021)
O7: at (-0.374, 0.313, 1.838); force (2.326, 1.726, -1.726)
O8: at (0.918, 1.892, 0.890); force (3.388, 5.296, 2.188)
C9: at (1.014, 2.546, 2.272); force (-0.849, 2.800, -3.315)
H10: at (-1.345, -3.390, -2.971); force (-0.258, 0.814, 2.515)
H11: at (-1.722, -3.263, -1.097); force (-1.361, -1.331, 2.522)
H12: at (-0.174, -1.287, -2.726); force (1.214, 0.815, -2.746)
H13: at (-0.875, -1.432, 0.256); force (0.832, 0.983, -1.035)
H14: at (-0.028, 2.761, 2.547); force (0.650, -0.326, 0.296)
H15: at (1.566, 3.528, 2.058); force (-0.803, -1.611, 0.303)
H16: at (1.561, 1.928, 2.892); force (0.729, -1.286, 1.273)